Deprotonation enthalpies, computed (gas phase, 298.15 K, ±0.02 eV)

O=Cn1cnnc1NO

ion formed: atom, deprotonation enthalpy (eV)
O=Cn1cnnc1[N-]O: N, 14.443
O=Cn1cnnc1N[O-]: O, 14.742

CN=C(C)S(C)=O

[CH2-]S(=O)C(C)=NC: C, 15.950

NCc1cc(S)on1

NCc1cc([S-])on1: S, 14.120
[NH-]Cc1cc(S)on1: N, 16.654

COC(=O)NC(=O)O

COC(=O)[N-]C(=O)O: N, 14.635
COC(=O)NC(=O)[O-]: O, 14.679